**Bond dissociation enthalpy by substituent (computed, gas phase, 298.15 K, from a machine-learned potential, ±0.5 kcal/mol)**

substituent,molecule,product,bond dissociation enthalpy (kcal/mol)
formyl,C#CCC=O,C#C[CH]C=O + [H],83.1
phenoxy,C#CCOc1ccccc1,C#C[CH]Oc1ccccc1 + [H],86.2
acetoxy,C#CCOC(C)=O,C#C[CH]OC(C)=O + [H],87.4
cyclobutyl,C#CCC1CCC1 (propargylcyclobutane),C#C[CH]C1CCC1 + [H],88.4
methyl,C#CCC (ethylacetylene),C#C[CH]C + [H],88.7

substituent,molecule,product,bond dissociation enthalpy (kcal/mol)
fluoro,OCc1ccc(F)[nH]1,OCC1=CC=C(F)[N]1 + [H],83.4
phenyl,OCc1ccc(-c2ccccc2)[nH]1,OCC1=CC=C(c2ccccc2)[N]1 + [H],84.9
mercapto,OCc1ccc(S)[nH]1,OCC1=CC=C(S)[N]1 + [H],86.5
methyl,Cc1ccc(CO)[nH]1,CC1=CC=C(CO)[N]1 + [H],88.2
silyl,OCc1ccc([SiH3])[nH]1,OCC1=CC=C([SiH3])[N]1 + [H],93.2